**Geometry and vibrations (computed, isolated molecules, Å, at the energy minimum)**

**c1cc(N[C@H]2C[C@H]3N[C@H]4SCNCC[C@@]342)ccn1, C13H18N4S**

Vibrational wavenumbers, cm⁻¹: 24, 50, 60, 94, 144, 160, 199, 227, 236, 274, 309, 333, 359, 382, 392, 395, 409, 438, 453, 485, 530, 543, 578, 612, 647, 660, 676, 687, 745, 756, 777, 814, 820, 832, 843, 860, 881, 902, 907, 924, 951, 968, 1000, 1001, 1004, 1040, 1051, 1067, 1082, 1087, 1111, 1114, 1137, 1173, 1179, 1191, 1199, 1218, 1236, 1244, 1265, 1269, 1287, 1297, 1316, 1327, 1330, 1342, 1364, 1365, 1385, 1391, 1405, 1446, 1456, 1463, 1487, 1501, 1504, 1524, 1528, 1543, 1623, 1649, 2922, 3007, 3022, 3042, 3065, 3076, 3076, 3086, 3120, 3145, 3150, 3167, 3169, 3186, 3212, 3475, 3528, 3629
Zero-point energy: 191.0 kcal/mol
Entropy at 298.15 K (vibrations below 60 cm^-1 counted as 60): 515.3 J/(mol K)
Rotational constants (GHz): 0.648, 0.249, 0.222

36
c1cc(N[C@H]2C[C@H]3N[C@H]4SCNCC[C@@]342)ccn1
H 0.06 -2.63 0.36
H -0.79 1.71 -3.43
C 1.57 -2.41 2.42
H 3.80 0.65 2.36
N -2.77 2.09 0.37
C 2.41 -0.52 1.23
H -1.38 -0.97 0.28
C -0.33 -0.05 -2.36
H -3.29 0.12 0.52
C 1.59 -1.65 1.25
H 0.64 0.03 -2.86
S -0.34 3.18 -0.51
N 0.83 -2.03 0.16
H -2.48 2.19 1.33
H -2.52 3.00 -1.46
C -2.17 3.10 -0.44
H -2.44 4.09 -0.07
C 0.05 1.71 -1.46
N -0.97 1.29 -2.52
N 3.15 -0.94 3.49
H -1.29 -1.93 -1.59
H 0.96 -3.30 2.50
H 1.03 1.88 -1.90
C 0.70 -1.18 -0.98
H -0.07 -2.26 -2.85
C -2.60 0.72 -0.07
H -0.78 0.46 1.05
H 1.67 -1.05 -1.46
C -0.38 -1.58 -2.06
H -2.92 0.66 -1.11
C 3.16 -0.22 2.36
H 2.35 -2.60 4.40
C 2.36 -2.01 3.49
H 2.46 0.13 0.37
C -0.07 0.24 -0.92
C -1.20 0.09 0.11

**c1cc(N[C@H]2C[C@H]3N[C@@H]4SCNCC[C@]324)ccn1, C13H18N4S**

Vibrational wavenumbers, cm⁻¹: 33, 47, 60, 99, 129, 174, 193, 207, 246, 295, 318, 325, 336, 349, 376, 392, 406, 438, 453, 509, 533, 545, 550, 588, 598, 616, 674, 686, 711, 747, 788, 814, 823, 833, 850, 853, 860, 894, 913, 929, 963, 968, 971, 1002, 1003, 1007, 1016, 1061, 1083, 1098, 1110, 1119, 1138, 1170, 1175, 1179, 1202, 1217, 1231, 1244, 1260, 1262, 1277, 1285, 1304, 1310, 1328, 1333, 1336, 1350, 1369, 1376, 1391, 1449, 1462, 1486, 1494, 1511, 1514, 1527, 1533, 1549, 1622, 1647, 2932, 3044, 3052, 3058, 3063, 3068, 3084, 3104, 3105, 3133, 3138, 3167, 3168, 3185, 3202, 3502, 3596, 3638
Zero-point energy: 190.7 kcal/mol
Entropy at 298.15 K (vibrations below 60 cm^-1 counted as 60): 516.3 J/(mol K)
Rotational constants (GHz): 0.678, 0.289, 0.250

36
c1cc(N[C@H]2C[C@H]3N[C@@H]4SCNCC[C@]324)ccn1
C 2.63 -0.27 -1.18
C -0.71 -0.06 3.64
C 1.48 -0.10 -0.08
N 1.11 -1.25 0.67
H 2.19 1.74 -1.05
H -2.06 -1.37 -1.02
H -0.83 1.56 -2.63
H -1.37 0.29 0.57
C 0.36 -1.20 1.82
C -1.66 -0.42 -1.37
N -1.83 0.54 -0.29
H 0.36 0.96 2.09
H -0.95 0.86 4.15
H -2.62 2.11 -1.35
N 1.28 1.73 -2.90
H 2.47 -1.20 -1.74
H 3.65 -0.20 -0.83
C -0.86 -2.31 3.56
H 0.14 -1.65 -1.66
H -1.23 -3.23 4.01
H -2.31 -0.10 -2.18
H 1.13 -2.13 0.20
H 1.76 0.71 0.60
S -0.44 3.01 -0.83
C 0.61 0.46 -1.32
H 0.09 -3.34 1.94
C 1.92 0.97 -1.78
N -1.17 -1.18 4.20
C 0.05 1.75 -2.02
C -0.12 -2.38 2.40
C 0.04 -0.00 2.47
H -2.41 2.40 0.39
H 1.70 2.63 -3.06
C -1.97 1.94 -0.49
C -0.21 -0.66 -1.93
H -0.21 -0.60 -3.02

**c1cc(N[C@H]2C[C@H]3N[C@@H]4SCNCC[C@@]324)ccn1, C13H18N4S**

Vibrational wavenumbers, cm⁻¹: 31, 44, 70, 88, 137, 166, 183, 212, 237, 241, 286, 323, 330, 361, 379, 394, 406, 463, 500, 520, 551, 574, 621, 637, 657, 675, 702, 740, 746, 750, 793, 812, 825, 834, 847, 874, 888, 923, 942, 960, 969, 979, 1001, 1005, 1025, 1029, 1052, 1064, 1083, 1099, 1102, 1111, 1116, 1168, 1186, 1189, 1220, 1228, 1243, 1246, 1267, 1270, 1276, 1299, 1309, 1322, 1323, 1343, 1345, 1359, 1370, 1375, 1392, 1394, 1449, 1461, 1473, 1479, 1495, 1516, 1519, 1546, 1623, 1648, 3017, 3038, 3040, 3051, 3064, 3068, 3086, 3089, 3098, 3124, 3129, 3165, 3167, 3186, 3211, 3535, 3541, 3574
Zero-point energy: 191.4 kcal/mol
Entropy at 298.15 K (vibrations below 60 cm^-1 counted as 60): 514.6 J/(mol K)
Rotational constants (GHz): 0.555, 0.315, 0.262

36
c1cc(N[C@H]2C[C@H]3N[C@@H]4SCNCC[C@@]324)ccn1
H 0.46 -1.39 -1.99
C -2.94 0.51 -0.45
H -2.03 1.62 2.51
C -0.27 -2.17 -0.10
C 1.72 -2.93 -1.20
C -0.84 1.13 -0.15
N -1.41 -1.40 0.00
H -3.37 0.91 -1.37
H 1.39 -4.62 1.53
C 2.17 1.88 1.20
H -0.41 1.78 -2.13
C -2.23 1.57 0.38
H 2.31 3.20 -0.32
H 1.60 0.44 -0.98
H 2.91 2.39 1.80
N 2.36 2.20 -0.18
S 0.56 2.33 1.97
H -1.36 -0.34 -1.77
H -2.58 2.61 0.37
C 0.03 -3.11 0.90
H -0.07 2.98 -0.90
C -0.42 0.96 1.31
N -1.84 1.03 1.71
H 2.29 0.80 1.34
H -3.68 -0.10 0.06
C 1.49 1.52 -1.14
C 1.16 -3.90 0.77
H 0.08 0.02 1.58
H 1.90 1.73 -2.13
H 2.40 -2.87 -2.04
N 2.01 -3.83 -0.26
H -1.82 -1.38 0.93
C 0.61 -2.09 -1.17
C 0.01 1.91 -1.12
H -0.62 -3.22 1.76
C -1.57 -0.17 -0.72

**c1cc(NC2CC[C@H]3NCN[C@@H]3CC2)c2cccnc2c1, C17H22N4**

Vibrational wavenumbers, cm⁻¹: 27, 44, 48, 96, 107, 130, 159, 179, 194, 222, 248, 274, 285, 300, 374, 388, 425, 429, 455, 457, 474, 500, 510, 518, 542, 585, 607, 628, 637, 671, 692, 748, 753, 766, 799, 803, 818, 833, 857, 866, 877, 884, 902, 911, 950, 960, 971, 985, 990, 1001, 1028, 1036, 1046, 1056, 1071, 1078, 1095, 1103, 1119, 1131, 1153, 1163, 1172, 1174, 1184, 1200, 1219, 1228, 1261, 1266, 1275, 1293, 1302, 1314, 1329, 1338, 1346, 1354, 1362, 1370, 1382, 1388, 1392, 1402, 1411, 1413, 1438, 1444, 1456, 1469, 1488, 1495, 1497, 1501, 1511, 1516, 1520, 1561, 1623, 1637, 1662, 3003, 3005, 3010, 3020, 3026, 3037, 3041, 3052, 3077, 3080, 3081, 3092, 3128, 3162, 3184, 3186, 3208, 3209, 3218, 3466, 3540, 3585
Zero-point energy: 235.2 kcal/mol
Entropy at 298.15 K (vibrations below 60 cm^-1 counted as 60): 549.1 J/(mol K)
Rotational constants (GHz): 0.916, 0.133, 0.121

43
c1cc(NC2CC[C@H]3NCN[C@@H]3CC2)c2cccnc2c1
C -1.07 -2.16 -0.37
C 4.40 0.65 -1.48
C -3.08 0.50 0.33
C 3.02 2.42 1.49
C -0.50 0.34 0.07
C 5.38 2.74 1.25
H -2.92 -1.42 1.29
C -1.70 0.98 0.77
N 5.46 2.00 0.17
H 0.76 -1.37 0.42
H -0.49 -2.41 -1.26
C -4.48 -2.79 -0.35
C 2.03 0.20 -1.35
C -2.45 -1.70 -0.81
H 1.17 -0.30 -1.78
H -5.04 -0.86 -0.61
H -0.59 -1.23 1.52
H 2.09 2.62 2.00
C 1.89 0.95 -0.20
H -1.18 -3.09 0.19
H -5.37 -3.15 -0.85
C 4.31 1.43 -0.30
H -3.62 -2.65 -2.19
H 4.18 3.62 2.82
C -3.25 -1.01 0.32
H -3.83 0.94 1.00
H -2.35 -0.99 -1.63
C -0.30 -1.13 0.47
H 5.37 0.55 -1.95
N -3.31 -2.82 -1.25
H -1.59 0.81 1.85
C 3.28 0.07 -1.99
H 6.30 3.18 1.60
H -4.28 -3.42 0.51
H 3.34 -0.53 -2.89
C 4.18 2.99 1.95
H -0.63 0.43 -1.01
H -3.29 0.87 -0.68
H -1.64 2.06 0.62
N -4.64 -1.42 0.14
H 0.73 1.32 1.41
C 3.05 1.60 0.34
N 0.67 1.15 0.42